## Enthalpies of isomers, computed (isolated molecules, 298.15 K)

### C9H16N4O3S2 (±3 kJ/mol)

| isomer | enthalpy above the lowest of these (kJ/mol) |
| --- | --- |
| CC(C)(C)Nc1nc(S(C)(=O)=O)c(S)n1C(N)=O | 0 |
| NS(=O)(=O)[C@@H]1C[C@H](CCO)C[C@H]1Nc1ncsn1 | 46 |

### C15H24Si (±1.1 kJ/mol)

| isomer | enthalpy above the lowest of these (kJ/mol) |
| --- | --- |
| C[Si](C)(C)[C@@H]1CC[C@@H](Cc2ccccc2)C1 | 0 |
| C[Si](C)(C)[C@@H]1CC[C@H](Cc2ccccc2)C1 | 1 |